## Conformers (calculated, isolated molecules, atoms numbered as in the SMILES, hydrogens last, from a machine-learned potential, ±0.4 kJ/mol)

### C#C[C@H]1CCC[C@H]2CC[C@@H](C#N)C[C@@H]2N[C@@H]1OCC

| conformer | shape | relative energy (kJ/mol) |
| --- | --- | --- |
| 1 | N15-C16-O17-C18 74°; C16-O17-C18-C19 175°; C6 on C7 equatorial; C11 on C10 axial; N15 on C14 equatorial | 0.00 |
| 2 | N15-C16-O17-C18 119°; C16-O17-C18-C19 -74°; C6 on C7 equatorial; C11 on C10 axial; N15 on C14 equatorial | 5.13 |
| 3 | N15-C16-O17-C18 161°; C16-O17-C18-C19 -59°; C6 on C7 equatorial; C11 on C10 axial; N15 on C14 equatorial | 17.67 |
| 4 | N15-C16-O17-C18 70°; C16-O17-C18-C19 -176° | 21.13 |

### C#C[C@H]1CCC[C@H]2CC[C@H](N[C@]3(C=O)[C@@H](/C=N/O)[C@H]3C=O)[C@H]21

| conformer | shape | relative energy (kJ/mol) |
| --- | --- | --- |
| 1 | C9-C10-N11-C12 91°; C10-N11-C12-C13 -76°; N11-C12-C13-O14 -9°; C12-C15-C16-N17 -40°; C16-N17-O18-H41 -179°; C2 on C3 equatorial; C8 on C7 equatorial; C10 on C22 axial | 0.00 |
| 2 | C9-C10-N11-C12 71°; C10-N11-C12-C13 60°; N11-C12-C13-O14 -99°; C12-C15-C16-N17 -149°; C16-N17-O18-H41 -180° | 2.54 |
| 3 | C9-C10-N11-C12 87°; C10-N11-C12-C13 -73°; N11-C12-C13-O14 179°; C12-C15-C16-N17 116°; C16-N17-O18-H41 178°; C2 on C3 equatorial; C8 on C7 equatorial; C10 on C22 axial | 5.38 |
| 4 | C9-C10-N11-C12 80°; C10-N11-C12-C13 -72°; N11-C12-C13-O14 168°; C12-C15-C16-N17 107°; C16-N17-O18-H41 179° | 7.51 |

### C#C[C@H]1CCC[C@H]2CC[C@H](N[C@]3(C=O)[C@@H](/C=N\O)[C@H]3C=O)[C@H]21

| conformer | shape | relative energy (kJ/mol) |
| --- | --- | --- |
| 1 | C9-C10-N11-C12 84°; C10-N11-C12-C13 67°; N11-C12-C13-O14 7°; C12-C15-C16-N17 -61°; C16-N17-O18-H41 177°; C2 on C3 equatorial; C8 on C7 equatorial; C10 on C22 axial | 0.00 |
| 2 | C9-C10-N11-C12 76°; C10-N11-C12-C13 56°; N11-C12-C13-O14 -99°; C12-C15-C16-N17 -156°; C16-N17-O18-H41 179°; C2 on C3 equatorial; C8 on C7 equatorial; C10 on C22 axial | 5.64 |
| 3 | C9-C10-N11-C12 81°; C10-N11-C12-C13 60°; N11-C12-C13-O14 -99°; C12-C15-C16-N17 -152°; C16-N17-O18-H41 179°; C2 on C3 equatorial; C8 on C7 equatorial; C10 on C22 axial | 5.76 |
| 4 | C9-C10-N11-C12 93°; C10-N11-C12-C13 72°; N11-C12-C13-O14 11°; C12-C15-C16-N17 -67°; C16-N17-O18-H41 177°; C2 on C3 axial; C8 on C7 axial; C10 on C22 equatorial | 9.47 |
| 5 | C9-C10-N11-C12 85°; C10-N11-C12-C13 -78°; N11-C12-C13-O14 -90°; C12-C15-C16-N17 172°; C16-N17-O18-H41 179°; C2 on C3 equatorial; C8 on C7 equatorial; C10 on C22 axial | 15.21 |

### C#C[C@H]1CCC[C@H]2CC[C@H](N[C@@]3(C=O)[C@@H](C=O)[C@@H]3/C=N/O)[C@H]21

| conformer | shape | relative energy (kJ/mol) |
| --- | --- | --- |
| 1 | C9-C10-N11-C12 84°; C10-N11-C12-C13 81°; N11-C12-C13-O14 170°; C12-C15-C16-O17 39°; C15-C18-C19-N20 147°; C2 on C3 equatorial; C8 on C7 equatorial; C10 on C22 axial; hydrogen bond N11-H···O17 2.13 Å | 0.00 |
| 2 | C9-C10-N11-C12 74°; C10-N11-C12-C13 77°; N11-C12-C13-O14 175°; C12-C15-C16-O17 38°; C15-C18-C19-N20 148°; hydrogen bond N11-H···O17 2.10 Å | 0.85 |
| 3 | C9-C10-N11-C12 71°; C10-N11-C12-C13 -81°; N11-C12-C13-O14 -13°; C12-C15-C16-O17 -138°; C15-C18-C19-N20 4°; C2 on C3 equatorial; C8 on C7 equatorial; C10 on C22 axial | 3.08 |
| 4 | C9-C10-N11-C12 76°; C10-N11-C12-C13 77°; N11-C12-C13-O14 176°; C12-C15-C16-O17 39°; C15-C18-C19-N20 30°; hydrogen bond N11-H···O17 2.09 Å | 11.52 |
| 5 | C9-C10-N11-C12 -48°; C10-N11-C12-C13 -58°; N11-C12-C13-O14 142°; C12-C15-C16-O17 -142°; C15-C18-C19-N20 9°; C2 on C3 equatorial; C8 on C7 equatorial; C10 on C22 axial | 13.35 |

### C#C[C@H]1CCC[C@H]2CC[C@@H](N[C@@]3(C=O)[C@H](C=O)[C@H]3/C=N\O)[C@H]21

| conformer | shape | relative energy (kJ/mol) |
| --- | --- | --- |
| 1 | C9-C10-N11-C12 -86°; C10-N11-C12-C13 74°; N11-C12-C13-O14 15°; C12-C15-C16-O17 -41°; C15-C18-C19-N20 -149° | 0.00 |
| 2 | C9-C10-N11-C12 -86°; C10-N11-C12-C13 -87°; N11-C12-C13-O14 -180°; C12-C15-C16-O17 128°; C15-C18-C19-N20 155°; C2 on C3 equatorial; C8 on C7 equatorial; C10 on C22 axial | 2.32 |
| 3 | C9-C10-N11-C12 -83°; C10-N11-C12-C13 -119°; N11-C12-C13-O14 -4°; C12-C15-C16-O17 -52°; C15-C18-C19-N20 -90°; C2 on C3 equatorial; C8 on C7 equatorial; C10 on C22 axial; hydrogen bond N11-H···O14 2.12 Å | 8.30 |
| 4 | C9-C10-N11-C12 -101°; C10-N11-C12-C13 168°; N11-C12-C13-O14 -10°; C12-C15-C16-O17 -59°; C15-C18-C19-N20 -52°; C2 on C3 equatorial; C8 on C7 equatorial; C10 on C22 axial | 15.04 |

### C#C[C@H]1CCC[C@H]2CC[C@H]21

| conformer | shape | relative energy (kJ/mol) |
| --- | --- | --- |
| 1 | differs in other angles | 0.00 |
| 2 | differs in other angles | 8.37 |
| 3 | differs in other angles | 18.11 |